Tautomers (computed, isolated molecules, 298.15 K, ±1.5 kJ/mol)

| tautomer A | tautomer B | ΔH (A to B) (kJ/mol) | ΔG (A to B) (kJ/mol) |
| --- | --- | --- | --- |
| CCNC(=O)C(N)O | CCN=C(O)C(N)O | 55.9 | 56.9 |
| CCNC(=O)C(N)O | CCNC(O)C(=N)O | 60.0 | 61.8 |
| CCNC(=O)C(N)O | CCNC(O)C(N)=O | 8.4 | 9.1 |
| CCNC(=O)C(N)O | CCNC(O)=C(N)O | 115.6 | 115.2 |